Calculated geometry and vibrations of F[C@H]1CCS[C@H]1/N=C/[C@@]12CC[C@H](Cl)[C@H]1NCO2, C11H16ClFN2OS (gas phase, Å, at the energy minimum)

33
F[C@H]1CCS[C@H]1/N=C/[C@@]12CC[C@H](Cl)[C@H]1NCO2 C11H16ClFN2OS
C 1.5329 -0.0077 -1.2487
H -1.1655 -0.9747 -1.1112
F -0.4958 2.2342 2.0433
C 1.2882 -0.0922 0.2394
C -0.5240 -0.9765 -1.9832
H -3.1551 -1.3438 2.4088
S -0.7780 -1.5697 2.8073
H 1.3798 3.0034 -0.9923
C -0.8340 1.0527 2.6824
N 0.1344 -0.0647 0.7648
H -2.9752 1.3405 2.8020
H 2.2047 -0.1252 0.8415
O 2.3000 1.1656 -1.4488
H 0.5303 -2.7498 -2.7375
C 0.5790 -2.0800 -1.8835
C -2.4183 -0.7566 2.9488
Cl -1.6006 -1.2167 -3.3921
H 2.4088 -1.2281 -2.7775
H 0.4008 -2.6713 -0.9867
H -2.3800 0.6322 1.2903
H -0.6873 1.2053 3.7524
N -0.0279 1.6417 -1.7746
H -0.4144 1.6589 -0.8370
H 1.0577 -0.0348 2.6724
H 1.5786 2.6080 -2.7258
H 0.6942 0.2834 -3.1313
H 2.6651 -1.9008 -1.1632
C 1.3088 2.2224 -1.7451
C 0.3133 0.2710 -2.1039
C 0.0678 -0.0829 2.2092
H -2.6916 -0.7281 4.0010
C -2.2580 0.6443 2.3721
C 1.9611 -1.3601 -1.7935

Frequencies (harmonic, cm-1): 20, 38, 51, 70, 79, 97, 151, 174, 179, 211, 225, 272, 312, 338, 349, 378, 415, 437, 467, 507, 523, 550, 586, 638, 683, 707, 716, 729, 798, 845, 856, 865, 873, 918, 926, 959, 964, 987, 993, 1004, 1011, 1014, 1050, 1067, 1086, 1092, 1129, 1134, 1170, 1177, 1199, 1205, 1211, 1213, 1227, 1233, 1278, 1290, 1297, 1306, 1315, 1321, 1336, 1343, 1346, 1369, 1384, 1394, 1407, 1423, 1488, 1490, 1492, 1509, 1512, 1532, 1714, 3012, 3015, 3029, 3067, 3073, 3075, 3077, 3077, 3080, 3118, 3129, 3136, 3137, 3143, 3165, 3509
Zero-point energy: 169.4 kcal/mol
Entropy at 298.15 K (vibrations below 60 cm^-1 counted as 60): 536.5 J/(mol K)
Rotational constants (GHz): 0.540, 0.270, 0.236